Enthalpies of homolysis, computed (isolated molecules, 298.15 K, some bonds left out, machine-learned potential, ±0.5 kcal/mol)

CC(C)(C)COC(=O)C(N)C1CC1

{"bond": "C-C", "radicals_formed": "methyl radical, [CH3] + C[C](C)COC(=O)C(N)C1CC1", "enthalpy_of_homolysis_kcal_per_mol": 88.4}
{"bond": "C-C", "radicals_formed": "tert-butyl radical, C[C](C)C + [CH2]OC(=O)C(N)C1CC1", "enthalpy_of_homolysis_kcal_per_mol": 88.1}
{"bond": "C-O", "radicals_formed": "CC(C)(C)C[O] + NC([C]=O)C1CC1", "enthalpy_of_homolysis_kcal_per_mol": 99.6}
{"bond": "C-C", "radicals_formed": "CC(C)(C)CO[C]=O + N[CH]C1CC1", "enthalpy_of_homolysis_kcal_per_mol": 85.5}
{"bond": "C-N", "radicals_formed": "CC(C)(C)COC(=O)[CH]C1CC1 + amino radical, [NH2]", "enthalpy_of_homolysis_kcal_per_mol": 77.4}
{"bond": "C-C", "radicals_formed": "CC(C)(C)COC(=O)[CH]N + [CH]1CC1", "enthalpy_of_homolysis_kcal_per_mol": 80.1}
{"bond": "C-H", "radicals_formed": "[CH2]C(C)(C)COC(=O)C(N)C1CC1 + hydrogen atom, [H]", "enthalpy_of_homolysis_kcal_per_mol": 102.7}
{"bond": "C-H", "radicals_formed": "CC(C)(C)[CH]OC(=O)C(N)C1CC1 + hydrogen atom, [H]", "enthalpy_of_homolysis_kcal_per_mol": 99.1}
{"bond": "C-H", "radicals_formed": "CC(C)(C)COC(=O)[C](N)C1CC1 + hydrogen atom, [H]", "enthalpy_of_homolysis_kcal_per_mol": 78.8}
{"bond": "N-H", "radicals_formed": "CC(C)(C)COC(=O)C([NH])C1CC1 + hydrogen atom, [H]", "enthalpy_of_homolysis_kcal_per_mol": 101.0}
{"bond": "C-H", "radicals_formed": "CC(C)(C)COC(=O)C(N)[C]1CC1 + hydrogen atom, [H]", "enthalpy_of_homolysis_kcal_per_mol": 107.4}
{"bond": "C-H", "radicals_formed": "CC(C)(C)COC(=O)C(N)C1[CH]C1 + hydrogen atom, [H]", "enthalpy_of_homolysis_kcal_per_mol": 108.9}

CCC1CC(C=O)OC1=O

{"bond": "C-C", "radicals_formed": "methyl radical, [CH3] + [CH2]C1CC(C=O)OC1=O", "enthalpy_of_homolysis_kcal_per_mol": 90.6}
{"bond": "C-C", "radicals_formed": "ethyl radical, [CH2]C + O=CC1C[CH]C(=O)O1", "enthalpy_of_homolysis_kcal_per_mol": 84.5}
{"bond": "C-C", "radicals_formed": "CCC1C[CH]OC1=O + formyl radical, [CH]=O", "enthalpy_of_homolysis_kcal_per_mol": 79.5}
{"bond": "C-H", "radicals_formed": "[CH2]CC1CC(C=O)OC1=O + hydrogen atom, [H]", "enthalpy_of_homolysis_kcal_per_mol": 101.6}
{"bond": "C-H", "radicals_formed": "C[CH]C1CC(C=O)OC1=O + hydrogen atom, [H]", "enthalpy_of_homolysis_kcal_per_mol": 99.1}
{"bond": "C-H", "radicals_formed": "CC[C]1CC(C=O)OC1=O + hydrogen atom, [H]", "enthalpy_of_homolysis_kcal_per_mol": 91.9}
{"bond": "C-H", "radicals_formed": "CCC1[CH]C(C=O)OC1=O + hydrogen atom, [H]", "enthalpy_of_homolysis_kcal_per_mol": 98.5}
{"bond": "C-H", "radicals_formed": "CCC1C[C](C=O)OC1=O + hydrogen atom, [H]", "enthalpy_of_homolysis_kcal_per_mol": 83.5}
{"bond": "C-H", "radicals_formed": "CCC1CC([C]=O)OC1=O + hydrogen atom, [H]", "enthalpy_of_homolysis_kcal_per_mol": 90.5}

CSCC(=O)OCN

{"bond": "C-S", "radicals_formed": "methyl radical, [CH3] + NCOC(=O)C[S]", "enthalpy_of_homolysis_kcal_per_mol": 75.2}
{"bond": "C-S", "radicals_formed": "C[S] + [CH2]C(=O)OCN", "enthalpy_of_homolysis_kcal_per_mol": 68.5}
{"bond": "C-C", "radicals_formed": "[CH2]SC + NCO[C]=O", "enthalpy_of_homolysis_kcal_per_mol": 83.6}
{"bond": "C-O", "radicals_formed": "CSC[C]=O + NC[O]", "enthalpy_of_homolysis_kcal_per_mol": 98.8}
{"bond": "C-O", "radicals_formed": "CSCC([O])=O + [CH2]N", "enthalpy_of_homolysis_kcal_per_mol": 84.6}
{"bond": "C-N", "radicals_formed": "[CH2]OC(=O)CSC + amino radical, [NH2]", "enthalpy_of_homolysis_kcal_per_mol": 90.8}
{"bond": "C-H", "radicals_formed": "[CH2]SCC(=O)OCN + hydrogen atom, [H]", "enthalpy_of_homolysis_kcal_per_mol": 94.6}
{"bond": "C-H", "radicals_formed": "CS[CH]C(=O)OCN + hydrogen atom, [H]", "enthalpy_of_homolysis_kcal_per_mol": 86.2}
{"bond": "C-H", "radicals_formed": "CSCC(=O)O[CH]N + hydrogen atom, [H]", "enthalpy_of_homolysis_kcal_per_mol": 98.0}
{"bond": "N-H", "radicals_formed": "CSCC(=O)OC[NH] + hydrogen atom, [H]", "enthalpy_of_homolysis_kcal_per_mol": 103.5}

C=CCNC(=O)C(CC=O)Cc1ccccc1

{"bond": "C-C", "radicals_formed": "vinyl radical, [CH]=C + [CH2]NC(=O)C(CC=O)Cc1ccccc1", "enthalpy_of_homolysis_kcal_per_mol": 93.9}
{"bond": "C-N", "radicals_formed": "allyl radical, [CH2]C=C + [NH]C(=O)C(CC=O)Cc1ccccc1", "enthalpy_of_homolysis_kcal_per_mol": 82.2}
{"bond": "C-N", "radicals_formed": "C=CC[NH] + O=[C]C(CC=O)Cc1ccccc1", "enthalpy_of_homolysis_kcal_per_mol": 99.8}
{"bond": "C-C", "radicals_formed": "C=CCN[C]=O + O=CC[CH]Cc1ccccc1", "enthalpy_of_homolysis_kcal_per_mol": 89.1}
{"bond": "C-C", "radicals_formed": "C=CCNC(=O)[CH]Cc1ccccc1 + [CH2]C=O", "enthalpy_of_homolysis_kcal_per_mol": 79.2}
{"bond": "C-C", "radicals_formed": "[CH2]C(Cc1ccccc1)C(=O)NCC=C + formyl radical, [CH]=O", "enthalpy_of_homolysis_kcal_per_mol": 84.8}
{"bond": "C-C", "radicals_formed": "C=CCNC(=O)[CH]CC=O + benzyl radical, [CH2]c1ccccc1", "enthalpy_of_homolysis_kcal_per_mol": 74.1}
{"bond": "C-C", "radicals_formed": "[CH2]C(CC=O)C(=O)NCC=C + phenyl radical, [c]1ccccc1", "enthalpy_of_homolysis_kcal_per_mol": 104.2}
{"bond": "C-H", "radicals_formed": "[CH]=CCNC(=O)C(CC=O)Cc1ccccc1 + hydrogen atom, [H]", "enthalpy_of_homolysis_kcal_per_mol": 111.3}
{"bond": "C-H", "radicals_formed": "C=[C]CNC(=O)C(CC=O)Cc1ccccc1 + hydrogen atom, [H]", "enthalpy_of_homolysis_kcal_per_mol": 109.9}
{"bond": "C-H", "radicals_formed": "C=C[CH]NC(=O)C(CC=O)Cc1ccccc1 + hydrogen atom, [H]", "enthalpy_of_homolysis_kcal_per_mol": 80.1}
{"bond": "N-H", "radicals_formed": "C=CC[N]C(=O)C(CC=O)Cc1ccccc1 + hydrogen atom, [H]", "enthalpy_of_homolysis_kcal_per_mol": 108.3}
{"bond": "C-H", "radicals_formed": "C=CCNC(=O)[C](CC=O)Cc1ccccc1 + hydrogen atom, [H]", "enthalpy_of_homolysis_kcal_per_mol": 94.1}
{"bond": "C-H", "radicals_formed": "C=CCNC(=O)C([CH]C=O)Cc1ccccc1 + hydrogen atom, [H]", "enthalpy_of_homolysis_kcal_per_mol": 90.6}
{"bond": "C-H", "radicals_formed": "C=CCNC(=O)C(C[C]=O)Cc1ccccc1 + hydrogen atom, [H]", "enthalpy_of_homolysis_kcal_per_mol": 89.6}
{"bond": "C-H", "radicals_formed": "C=CCNC(=O)C([CH]c1ccccc1)CC=O + hydrogen atom, [H]", "enthalpy_of_homolysis_kcal_per_mol": 89.2}
{"bond": "C-H", "radicals_formed": "C=CCNC(=O)C(CC=O)Cc1[c]cccc1 + hydrogen atom, [H]", "enthalpy_of_homolysis_kcal_per_mol": 112.7}
{"bond": "C-H", "radicals_formed": "C=CCNC(=O)C(CC=O)Cc1c[c]ccc1 + hydrogen atom, [H]", "enthalpy_of_homolysis_kcal_per_mol": 112.5}
{"bond": "C-H", "radicals_formed": "C=CCNC(=O)C(CC=O)Cc1cc[c]cc1 + hydrogen atom, [H]", "enthalpy_of_homolysis_kcal_per_mol": 112.9}

CN(C)c1cnc(O)cn1

{"bond": "C-N", "radicals_formed": "methyl radical, [CH3] + C[N]c1cnc(O)cn1", "enthalpy_of_homolysis_kcal_per_mol": 70.4}
{"bond": "C-N", "radicals_formed": "C[N]C + Oc1cn[c]cn1", "enthalpy_of_homolysis_kcal_per_mol": 95.6}
{"bond": "C-O", "radicals_formed": "CN(C)c1cn[c]cn1 + hydroxyl radical, [OH]", "enthalpy_of_homolysis_kcal_per_mol": 113.1}
{"bond": "C-H", "radicals_formed": "[CH2]N(C)c1cnc(O)cn1 + hydrogen atom, [H]", "enthalpy_of_homolysis_kcal_per_mol": 90.8}
{"bond": "C-H", "radicals_formed": "CN(C)c1[c]nc(O)cn1 + hydrogen atom, [H]", "enthalpy_of_homolysis_kcal_per_mol": 106.0}
{"bond": "O-H", "radicals_formed": "CN(C)c1cnc([O])cn1 + hydrogen atom, [H]", "enthalpy_of_homolysis_kcal_per_mol": 84.9}
{"bond": "C-H", "radicals_formed": "CN(C)c1cnc(O)[c]n1 + hydrogen atom, [H]", "enthalpy_of_homolysis_kcal_per_mol": 107.5}

C#CC=C[N+](=O)[O-]

{"bond": "C-C", "radicals_formed": "[C]#C + [CH]=C[N+](=O)[O-]", "enthalpy_of_homolysis_kcal_per_mol": 139.4}
{"bond": "C-H", "radicals_formed": "[C]#CC=C[N+](=O)[O-] + hydrogen atom, [H]", "enthalpy_of_homolysis_kcal_per_mol": 134.3}
{"bond": "C-H", "radicals_formed": "C#C[C]=C[N+](=O)[O-] + hydrogen atom, [H]", "enthalpy_of_homolysis_kcal_per_mol": 103.3}
{"bond": "C-H", "radicals_formed": "C#CC=[C][N+](=O)[O-] + hydrogen atom, [H]", "enthalpy_of_homolysis_kcal_per_mol": 118.3}
{"bond": "C-N", "radicals_formed": "[CH]=CC#C + O=[N+][O-]", "enthalpy_of_homolysis_kcal_per_mol": 71.9}

COc1ccc(C(C)=N)cc1

{"bond": "C-O", "radicals_formed": "methyl radical, [CH3] + CC(=N)c1ccc([O])cc1", "enthalpy_of_homolysis_kcal_per_mol": 64.2}
{"bond": "C-O", "radicals_formed": "methoxy radical, C[O] + CC(=N)c1cc[c]cc1", "enthalpy_of_homolysis_kcal_per_mol": 102.4}
{"bond": "C-C", "radicals_formed": "COc1cc[c]cc1 + C[C]=N", "enthalpy_of_homolysis_kcal_per_mol": 103.9}
{"bond": "C-C", "radicals_formed": "COc1ccc([C]=N)cc1 + methyl radical, [CH3]", "enthalpy_of_homolysis_kcal_per_mol": 88.6}
{"bond": "C-H", "radicals_formed": "[CH2]Oc1ccc(C(C)=N)cc1 + hydrogen atom, [H]", "enthalpy_of_homolysis_kcal_per_mol": 97.7}
{"bond": "C-H", "radicals_formed": "COc1[c]cc(C(C)=N)cc1 + hydrogen atom, [H]", "enthalpy_of_homolysis_kcal_per_mol": 112.7}
{"bond": "C-H", "radicals_formed": "COc1c[c]c(C(C)=N)cc1 + hydrogen atom, [H]", "enthalpy_of_homolysis_kcal_per_mol": 111.4}
{"bond": "C-H", "radicals_formed": "[CH2]C(=N)c1ccc(OC)cc1 + hydrogen atom, [H]", "enthalpy_of_homolysis_kcal_per_mol": 93.7}
{"bond": "N-H", "radicals_formed": "COc1ccc(C(C)=[N])cc1 + hydrogen atom, [H]", "enthalpy_of_homolysis_kcal_per_mol": 91.5}